Bonds broken and formed, calculated (isolated molecules, 298.15 K, bond dissociation enthalpies in kJ/mol, ±2 kJ/mol)

CCC1CCCC(N)O1 + OO (hydrogen peroxide) -> CC(O)C1CCCC(N)O1 + O (water): ΔH -278.7 kJ/mol
  broken: C-H in CCC1CCCC(N)O1 418.3, O-O in OO (hydrogen peroxide) 209.5
  formed: C-O in CC(O)C1CCCC(N)O1 410.1, H-O in O (water) 496.4

N#CCNC(=O)C(N)F + F (hydrogen fluoride) -> NC(F)F + N#CCNC=O: ΔH 25.5 kJ/mol
  broken: C-C in N#CCNC(=O)C(N)F 363.7, F-H in F (hydrogen fluoride) 570.3
  formed: C-F in NC(F)F 510.1, C-H in N#CCNC=O 398.4

CC(=O)OCC(O)CF + [H][H] (hydrogen) -> OCC(O)CF + CC=O (acetaldehyde): ΔH 35.3 kJ/mol
  broken: O-C in CC(=O)OCC(O)CF 420.2, H-H in [H][H] (hydrogen) 435.4
  formed: O-H in OCC(O)CF 447.4, C-H in CC=O (acetaldehyde) 372.9

COc1c[nH]c(N)n1 + Br (hydrogen bromide) -> CBr (bromomethane) + Nc1nc(O)c[nH]1: ΔH -28.2 kJ/mol
  broken: C-O in COc1c[nH]c(N)n1 225.0, Br-H in Br (hydrogen bromide) 364.7
  formed: C-Br in CBr (bromomethane) 293.5, O-H in Nc1nc(O)c[nH]1 324.4